Computed deprotonation enthalpies (isolated molecules, 298.15 K, ±0.02 eV)

CC(C)c1ccnc(S(C)(=O)=O)n1:

| ion formed | atom | deprotonation enthalpy (eV) |
| --- | --- | --- |
| [CH2-]S(=O)(=O)c1nccc(C(C)C)n1 | C | 15.771 |

CC(C)c1ccnc(S)n1:

| ion formed | atom | deprotonation enthalpy (eV) |
| --- | --- | --- |
| CC(C)c1ccnc([S-])n1 | S | 14.742 |

CC(C)c1nccc(C(N)=O)n1:

| ion formed | atom | deprotonation enthalpy (eV) |
| --- | --- | --- |
| CC(C)c1nccc(C([NH-])=O)n1 | N | 15.424 |